Relaxed molecules: calculated positions (pm); atoms in the order of the SMILES, hydrogens last

23
C6H13ClO2S
C 22.8 -191.9 -336.6
C -9.5 -185.5 -188.1
C 21.0 -48.7 -128.6
C -10.2 -43.3 20.2
C 14.0 94.0 80.3
Cl 185.9 138.7 78.1
S -48.0 95.3 249.5
C -9.1 256.4 310.1
O -190.6 85.3 237.2
O 24.9 -1.2 326.0
H -0.2 -289.8 -378.2
H 128.6 -172.0 -354.2
H -34.6 -117.5 -392.0
H 47.6 -261.6 -134.5
H -115.0 -208.8 -172.0
H 126.2 -24.4 -145.1
H -37.6 27.4 -181.0
H -115.4 -67.6 37.0
H 49.6 -116.0 75.2
H -40.6 171.7 27.0
H -55.5 261.0 408.4
H -53.2 330.8 244.4
H 98.4 267.7 317.4

SMILES: CCCC[C@H](Cl)S(C)(=O)=O


6
C2H2BrCl
Cl -177.0 -76.6 -98.5
C -40.4 -54.2 3.9
C 36.2 53.6 -7.0
Br 185.1 77.6 104.8
H -23.4 -133.2 75.1
H 19.3 132.6 -78.2

SMILES: Cl/C=C/Br